Proton affinities, calculated (isolated molecules, 298.15 K, machine-learned potential, ±2 kJ/mol)

**CC(=O)c1cccnc1P(C)(C)=O**

ion formed: atom; proton affinity (kJ/mol)
- CC(=O)c1cccnc1P(C)(C)=[OH+]: O; 981
- CC(=O)c1ccc[nH+]c1P(C)(C)=O: N; 962

**CC(=O)c1cccnc1[N+](=O)[O-]**

- CC(=O)c1ccc[nH+]c1[N+](=O)[O-]: N; 862
- CC(=[OH+])c1cccnc1[N+](=O)[O-]: O; 834

**CC(=O)c1ncccc1C(F)(F)F**

- CC(=O)c1[nH+]cccc1C(F)(F)F: N; 901
- CC(=[OH+])c1ncccc1C(F)(F)F: O; 856